# Conformers of CC(C)(C)[C@H](Cl)CCF (computed, isolated molecules, atoms numbered as in the SMILES, hydrogens last, ±0.1 kcal/mol)

conformer	shape	energy above the lowest (kcal/mol)
1	C1-C2-C5-Cl6 -175°; C2-C5-C7-C8 -169°; C5-C7-C8-F9 62°	0.00
2	C1-C2-C5-Cl6 -58°; C2-C5-C7-C8 -173°; C5-C7-C8-F9 172°	1.02
3	C1-C2-C5-Cl6 53°; C2-C5-C7-C8 64°; C5-C7-C8-F9 -86°	2.71
4	C1-C2-C5-Cl6 59°; C2-C5-C7-C8 -97°; C5-C7-C8-F9 -63°	3.35
5	C1-C2-C5-Cl6 -171°; C2-C5-C7-C8 -160°; C5-C7-C8-F9 -73°	3.75